# Calculated proton affinities (isolated molecules, 298.15 K, ±0.5 kcal/mol)

## Cn1nnc2c1OC2

{"ion_formed": "Cn1n[nH+]c2c1OC2", "atom": "N", "proton_affinity_kcal_per_mol": 218.2}
{"ion_formed": "Cn1[nH+]nc2c1OC2", "atom": "N", "proton_affinity_kcal_per_mol": 211.7}
{"ion_formed": "Cn1nnc2c1[OH+]C2", "atom": "O", "proton_affinity_kcal_per_mol": 175.5}

## CCCC=CC(C)=O

{"ion_formed": "CCCC=CC(C)=[OH+]", "atom": "O", "proton_affinity_kcal_per_mol": 206.4}

## O=C(O)CC1=CCC1

{"ion_formed": "OC(=[OH+])CC1=CCC1", "atom": "O", "proton_affinity_kcal_per_mol": 196.8}

## COCC(O)C(C)=O

{"ion_formed": "COCC(O)C(C)=[OH+]", "atom": "O", "proton_affinity_kcal_per_mol": 205.6}
{"ion_formed": "C[OH+]CC(O)C(C)=O", "atom": "O", "proton_affinity_kcal_per_mol": 203.0}
{"ion_formed": "COCC([OH2+])C(C)=O", "atom": "O", "proton_affinity_kcal_per_mol": 199.7}

## O=Cc1cncnn1

{"ion_formed": "O=Cc1cnc[nH+]n1", "atom": "N", "proton_affinity_kcal_per_mol": 201.3}
{"ion_formed": "O=Cc1cncn[nH+]1", "atom": "N", "proton_affinity_kcal_per_mol": 199.4}
{"ion_formed": "O=Cc1c[nH+]cnn1", "atom": "N", "proton_affinity_kcal_per_mol": 192.9}
{"ion_formed": "[OH+]=Cc1cncnn1", "atom": "O", "proton_affinity_kcal_per_mol": 183.3}

## C=CC(=O)C1CC1

{"ion_formed": "C=CC(=[OH+])C1CC1", "atom": "O", "proton_affinity_kcal_per_mol": 205.3}